**Tautomers (computed, gas phase, 298.15 K, ±2 kJ/mol)**

tautomer A	tautomer B	ΔH (A to B) (kJ/mol)	ΔG (A to B) (kJ/mol)	B at equilibrium (%)
O=C(O)C1(O)CCC(C(O)=C2CNCS2)C1	O=C(C1CCC(O)(C(=O)O)C1)C1CNCS1	-38	-33	>99
O=C(O)C1(O)CCC(=C(O)C2CNCS2)C1	O=C(C1CCC(O)(C(=O)O)C1)C1CNCS1	-42	-36	>99
CSC=C(O)OO[N+](=O)[O-]	CSCC(=O)OO[N+](=O)[O-]	-96	-95	>99
CC(C)(C)C1CC=C(O)C(O)C1	CC(C)(C)C1CCC(=O)C(O)C1	-47	-47	>99
CC(C)(C)C1CCC(O)C(=O)C1	CC(C)(C)C1CCC(=O)C(O)C1	2	2	32
CC(C)(C)C1CCC(O)=C(O)C1	CC(C)(C)C1CCC(=O)C(O)C1	-38	-36	>99
CC(C)(C)C1C=C(O)C(O)CC1	CC(C)(C)C1CCC(=O)C(O)C1	-45	-45	>99
CSC1CC(C(C)=O)CC=C1O	CSC1CC(C(C)=O)CCC1=O	-33	-38	>99
CSC1=C(O)CCC(C(C)=O)C1	CSC1CC(C(C)=O)CCC1=O	-18	-20	>99
CSC1CC(=C(C)O)CCC1=O	CSC1CC(C(C)=O)CCC1=O	-45	-45	>99
C=C(O)C1CCC(=O)C(SC)C1	CSC1CC(C(C)=O)CCC1=O	-56	-60	>99
COC(O)=C(CSC)C(O)=NCC(F)(F)F	COC(=O)C(CSC)C(=O)NCC(F)(F)F	-105	-108	>99
COC(O)=C(CSC)C(=O)NCC(F)(F)F	COC(=O)C(CSC)C(=O)NCC(F)(F)F	-29	-32	>99
COC(=O)C(CSC)=C(O)NCC(F)(F)F	COC(=O)C(CSC)C(=O)NCC(F)(F)F	-21	-26	>99
COC(=O)C(CSC)C(O)=NCC(F)(F)F	COC(=O)C(CSC)C(=O)NCC(F)(F)F	-47	-50	>99
CC(O)=NC1CCCC(C#N)O1	CC(=O)NC1CCCC(C#N)O1	-42	-47	>99
C=C(O)NC1CCCC(C#N)O1	CC(=O)NC1CCCC(C#N)O1	-96	-100	>99
CC(=O)OOC(=O)C=CO	CC(=O)OOC(=O)CC=O	12	7	6
CC(=O)OOC(O)=CC=O	CC(=O)OOC(=O)CC=O	-41	-49	>99
C=C(O)OOC(=O)C=CO	CC(=O)OOC(=O)CC=O	-85	-94	>99
CSCNC(O)=CC(F)(F)F	CSCNC(=O)CC(F)(F)F	-90	-89	>99
CSCN=C(O)CC(F)(F)F	CSCNC(=O)CC(F)(F)F	-52	-53	>99